## Vibrations, calculated (gas phase, harmonic)

### C=C[C@H]1C[C@H](Cl)[C@@](OC)(C(C)C)[C@H](S(=O)(=O)C2CCCCCC2)C1, C19H33ClO3S

Vibrational wavenumbers, cm⁻¹: 18, 24, 52, 58, 66, 85, 101, 114, 117, 129, 145, 152, 183, 189, 203, 213, 218, 233, 242, 246, 256, 264, 273, 291, 300, 305, 314, 328, 330, 334, 362, 378, 414, 425, 443, 494, 497, 515, 536, 544, 556, 594, 628, 666, 687, 717, 737, 743, 766, 777, 815, 838, 862, 881, 886, 897, 919, 932, 937, 944, 950, 970, 975, 979, 1000, 1006, 1007, 1018, 1039, 1053, 1056, 1074, 1101, 1111, 1115, 1136, 1141, 1148, 1154, 1162, 1176, 1178, 1185, 1195, 1205, 1225, 1228, 1232, 1240, 1260, 1273, 1286, 1292, 1296, 1302, 1307, 1317, 1326, 1326, 1336, 1342, 1346, 1353, 1369, 1371, 1376, 1384, 1386, 1393, 1396, 1404, 1405, 1410, 1413, 1432, 1467, 1481, 1483, 1488, 1492, 1495, 1497, 1499, 1502, 1505, 1508, 1512, 1515, 1517, 1526, 1530, 1694, 3020, 3021, 3029, 3033, 3033, 3035, 3037, 3045, 3046, 3050, 3057, 3058, 3071, 3073, 3078, 3081, 3084, 3089, 3096, 3098, 3104, 3108, 3114, 3116, 3120, 3121, 3125, 3130, 3132, 3135, 3136, 3144, 3235
Zero-point energy: 315.8 kcal/mol
Entropy at 298.15 K (vibrations below 60 cm^-1 counted as 60): 704.5 J/(mol K)
Rotational constants (GHz): 0.314, 0.164, 0.141

### O=C(Cc1ccncc1)[C@H](O)CCO, C10H13NO3

Vibrational wavenumbers, cm⁻¹: 22, 56, 72, 77, 106, 132, 197, 224, 246, 265, 311, 330, 377, 387, 435, 481, 502, 519, 570, 625, 678, 694, 757, 810, 826, 866, 884, 886, 921, 954, 980, 1002, 1009, 1014, 1057, 1075, 1094, 1105, 1110, 1149, 1177, 1222, 1238, 1246, 1253, 1275, 1290, 1320, 1345, 1359, 1379, 1391, 1443, 1448, 1452, 1461, 1475, 1528, 1534, 1614, 1650, 1766, 2985, 3034, 3034, 3057, 3085, 3109, 3123, 3170, 3174, 3199, 3201, 3697, 3858
Zero-point energy: 139.2 kcal/mol
Entropy at 298.15 K (vibrations below 60 cm^-1 counted as 60): 484.3 J/(mol K)
Rotational constants (GHz): 1.451, 0.411, 0.357

### C[C@H](c1cocn1)[C@H]1[C@H]2CCC[C@H]2COC[C@H]1OC(F)(F)F, C15H20F3NO3

Vibrational wavenumbers, cm⁻¹: 29, 30, 40, 63, 70, 74, 106, 118, 158, 166, 187, 197, 227, 236, 255, 262, 298, 312, 357, 379, 421, 438, 455, 465, 502, 532, 570, 590, 609, 634, 636, 668, 697, 723, 727, 753, 771, 787, 858, 861, 862, 883, 900, 912, 929, 930, 938, 960, 973, 982, 1008, 1034, 1035, 1043, 1056, 1076, 1089, 1106, 1113, 1130, 1144, 1169, 1170, 1173, 1198, 1209, 1217, 1232, 1257, 1261, 1274, 1296, 1298, 1309, 1315, 1321, 1324, 1334, 1344, 1345, 1347, 1359, 1367, 1369, 1376, 1383, 1402, 1413, 1422, 1428, 1440, 1490, 1498, 1498, 1501, 1505, 1518, 1522, 1559, 1640, 2983, 2991, 3008, 3015, 3032, 3044, 3052, 3054, 3057, 3069, 3078, 3085, 3096, 3106, 3113, 3118, 3134, 3138, 3281, 3297
Zero-point energy: 217.6 kcal/mol
Entropy at 298.15 K (vibrations below 60 cm^-1 counted as 60): 599.5 J/(mol K)
Rotational constants (GHz): 0.389, 0.222, 0.184

### C[C@H](c1cocn1)[C@H]1[C@@H]2CCC[C@H]2COC[C@@H]1OC(F)(F)F, C15H20F3NO3

Vibrational wavenumbers, cm⁻¹: 32, 36, 48, 60, 69, 89, 94, 141, 171, 174, 192, 212, 216, 240, 255, 264, 295, 318, 344, 377, 386, 403, 455, 466, 494, 521, 538, 566, 592, 631, 631, 637, 652, 675, 690, 737, 781, 815, 861, 870, 873, 890, 908, 929, 936, 945, 968, 973, 988, 1017, 1029, 1036, 1039, 1073, 1076, 1094, 1094, 1113, 1129, 1137, 1143, 1155, 1170, 1183, 1195, 1198, 1218, 1242, 1247, 1255, 1265, 1272, 1276, 1300, 1308, 1315, 1326, 1332, 1338, 1340, 1344, 1352, 1360, 1371, 1386, 1397, 1406, 1409, 1413, 1418, 1434, 1497, 1497, 1507, 1510, 1515, 1519, 1521, 1560, 1631, 2993, 3001, 3019, 3026, 3033, 3042, 3044, 3045, 3053, 3069, 3078, 3092, 3099, 3107, 3112, 3114, 3120, 3137, 3283, 3301
Zero-point energy: 217.5 kcal/mol
Entropy at 298.15 K (vibrations below 60 cm^-1 counted as 60): 599.0 J/(mol K)
Rotational constants (GHz): 0.337, 0.247, 0.180

### CC(=O)CC[C@H](Br)CC(=O)O, C7H11BrO3

Vibrational wavenumbers, cm⁻¹: 28, 43, 50, 56, 92, 114, 138, 180, 262, 274, 327, 364, 435, 460, 478, 543, 573, 610, 626, 703, 768, 815, 886, 915, 964, 989, 992, 1064, 1097, 1125, 1162, 1183, 1215, 1229, 1244, 1294, 1324, 1369, 1387, 1394, 1409, 1415, 1456, 1461, 1472, 1474, 1486, 1773, 1826, 3036, 3039, 3043, 3045, 3082, 3093, 3115, 3127, 3155, 3166, 3774
Zero-point energy: 110.4 kcal/mol
Entropy at 298.15 K (vibrations below 60 cm^-1 counted as 60): 482.6 J/(mol K)
Rotational constants (GHz): 1.192, 0.461, 0.389

### C=C(C)/C=C/C=C/C=C/c1ccc([N+](=O)[O-])cc1, C15H15NO2

Vibrational wavenumbers, cm⁻¹: 16, 30, 32, 54, 56, 96, 114, 149, 180, 190, 201, 214, 256, 267, 319, 351, 363, 369, 417, 439, 484, 503, 519, 528, 535, 605, 642, 682, 696, 706, 762, 826, 837, 843, 860, 862, 879, 886, 903, 910, 943, 980, 989, 994, 1000, 1024, 1031, 1041, 1068, 1123, 1134, 1167, 1174, 1201, 1218, 1244, 1279, 1319, 1324, 1327, 1335, 1345, 1352, 1378, 1383, 1416, 1443, 1450, 1491, 1505, 1534, 1579, 1622, 1639, 1647, 1661, 1667, 1680, 3036, 3098, 3134, 3141, 3143, 3146, 3147, 3148, 3160, 3164, 3189, 3204, 3236, 3236, 3239
Zero-point energy: 165.4 kcal/mol
Entropy at 298.15 K (vibrations below 60 cm^-1 counted as 60): 563.7 J/(mol K)
Rotational constants (GHz): 2.251, 0.088, 0.084